Bonds broken and formed, computed (gas phase, 298.15 K, bond dissociation enthalpies in kcal/mol, ±0.7 kcal/mol):

CC(C)(C)C1C=C(c2ccc([N+](=O)[O-])cc2)C1 + C (methane) -> CC1C=C(c2ccc([N+](=O)[O-])cc2)C1 + CC(C)C (isobutane): ΔH 5.2 kcal/mol
  broken: C-C in CC(C)(C)C1C=C(c2ccc([N+](=O)[O-])cc2)C1 72.8, C-H in C (methane) 104.7
  formed: C-C in CC1C=C(c2ccc([N+](=O)[O-])cc2)C1 75.5, C-H in CC(C)C (isobutane) 96.8